# Bond dissociation enthalpies of NCCOC(=O)OCF, computed (isolated molecules, 298.15 K, machine-learned potential, ±0.5 kcal/mol)

bond: radicals formed | bond dissociation enthalpy (kcal/mol)
C-N: amino radical ([NH2]) + [CH2]COC(=O)OCF | 87.4
C-C: [CH2]N + [CH2]OC(=O)OCF | 84.2
C-O: [CH2]CN + [O]C(=O)OCF | 92.6
C-O: NCC[O] + O=[C]OCF | 103.0
C-O: NCCO[C]=O + [O]CF | 97.1
C-O: NCCOC([O])=O + [CH2]F | 94.4
C-F: [CH2]OC(=O)OCCN + fluorine atom ([F]) | 115.6
N-H: [NH]CCOC(=O)OCF + hydrogen atom ([H]) | 100.9
C-H: N[CH]COC(=O)OCF + hydrogen atom ([H]) | 91.6
C-H: NC[CH]OC(=O)OCF + hydrogen atom ([H]) | 99.5
C-H: NCCOC(=O)O[CH]F + hydrogen atom ([H]) | 102.5